**Enthalpies of homolysis of C#CCNCOC(C)=O, computed (gas phase, 298.15 K, ±0.02 eV)**

| bond | radicals formed | enthalpy of homolysis (eV) |
| --- | --- | --- |
| C-N | C#C[CH2] + CC(=O)OC[NH] | 3.211 |
| C-H | C#C[CH]NCOC(C)=O + [H] | 3.529 |
| C-O | C#CCN[CH2] + CC([O])=O | 3.785 |
| C-N | C#CC[NH] + [CH2]OC(C)=O | 3.842 |
| C-C | C#CCNCO[C]=O + [CH3] | 4.041 |
| C-H | C#CCN[CH]OC(C)=O + [H] | 4.254 |
| C-H | C#CCNCOC([CH2])=O + [H] | 4.257 |
| N-H | C#CC[N]COC(C)=O + [H] | 4.327 |
| C-O | C#CCNC[O] + C[C]=O | 4.362 |
| C-C | [C]#C + [CH2]NCOC(C)=O | 5.044 |
| C-H | [C]#CCNCOC(C)=O + [H] | 5.781 |